## Geometry and vibrations of C=C/C=C/OCC(=C)c1ccc(N)cc1, C13H15NO, calculated (isolated molecules, Å, at the energy minimum)

30
C=C/C=C/OCC(=C)c1ccc(N)cc1 C13H15NO
C 0.1879 -0.9373 5.7230
C 0.1162 -0.0104 4.7597
C -0.3018 -0.2761 3.3958
C -0.3475 0.7110 2.4862
O -0.7123 0.6308 1.1903
C -1.0868 -0.6611 0.7292
C -1.4166 -0.5790 -0.7305
C -2.6092 -1.0219 -1.1492
C -0.3830 -0.0575 -1.6458
C -0.7269 0.5116 -2.8758
C 0.2374 0.9712 -3.7572
C 1.5937 0.8823 -3.4347
N 2.5644 1.3987 -4.2932
C 1.9485 0.3390 -2.1999
C 0.9751 -0.1138 -1.3216
H -0.0696 -1.9697 5.5278
H 0.5034 -0.6816 6.7228
H 0.3822 1.0149 4.9937
H -0.5773 -1.2908 3.1430
H -0.0757 1.7258 2.7448
H -1.9526 -1.0176 1.2912
H -0.2592 -1.3567 0.9056
H -2.8654 -1.0637 -2.1978
H -3.3499 -1.3677 -0.4424
H -1.7700 0.6186 -3.1395
H -0.0600 1.4214 -4.6955
H 2.2935 1.4219 -5.2618
H 3.4793 0.9971 -4.1760
H 2.9929 0.2803 -1.9221
H 1.2892 -0.5198 -0.3702

Harmonic vibrations (cm^-1): 25, 34, 58, 96, 109, 143, 156, 186, 220, 262, 285, 297, 346, 362, 382, 415, 462, 491, 501, 505, 592, 612, 648, 655, 667, 702, 734, 761, 825, 843, 844, 849, 899, 917, 947, 952, 966, 971, 982, 1015, 1022, 1031, 1037, 1095, 1141, 1150, 1196, 1206, 1232, 1263, 1295, 1312, 1314, 1321, 1352, 1359, 1362, 1408, 1452, 1461, 1472, 1517, 1562, 1624, 1649, 1655, 1674, 1682, 1699, 3006, 3064, 3146, 3152, 3154, 3172, 3173, 3191, 3193, 3194, 3197, 3243, 3244, 3569, 3673
Zero-point energy: 655.7 kJ/mol
Entropy at 298.15 K (vibrations below 60 cm^-1 counted as 60): 507.4 J/(mol K)
Rotational constants (GHz): 1.225, 0.247, 0.215